Effects of one substituent, computed (gas phase, 298.15 K, ±0.02 eV):

Bond dissociation enthalpy

substituent	molecule	product	bond dissociation enthalpy (eV)
cyclopropyl	c1ccc2cc(C3CC3)ccc2c1	[c]1cccc2cc(C3CC3)ccc12 + [H]	4.898
isopropyl	CC(C)c1ccc2ccccc2c1	CC(C)c1ccc2[c]cccc2c1 + [H]	4.899
ethynyl	C#Cc1ccc2ccccc2c1	C#Cc1ccc2[c]cccc2c1 + [H]	4.908
formyl	O=Cc1ccc2ccccc2c1	O=Cc1ccc2[c]cccc2c1 + [H]	4.911
nitro	O=[N+]([O-])c1ccc2ccccc2c1	O=[N+]([O-])c1ccc2[c]cccc2c1 + [H]	4.921

substituent	molecule	product	bond dissociation enthalpy (eV)
acetoxy	CSCOC(=O)C(O)OC(C)=O	[CH2]SC + CC(=O)OC(O)C([O])=O	3.588
methoxycarbonyl	COC(=O)C(O)C(=O)OCSC	COC(=O)C(O)C([O])=O + [CH2]SC	3.602
acetyl	CSCOC(=O)C(O)C(C)=O	[CH2]SC + CC(=O)C(O)C([O])=O	3.604
vinyl	C=CC(O)C(=O)OCSC	C=CC(O)C([O])=O + [CH2]SC	3.643
cyano	CSCOC(=O)C(O)C#N	[CH2]SC + N#CC(O)C([O])=O	3.793

Oxime formation with NO

substituent	molecule	product	reaction enthalpy (eV)
trifluoromethoxy	O=C(COC(F)(F)F)C(O)S	ON=C(COC(F)(F)F)C(O)S + O	-0.435
chloromethyl	O=C(CCCl)C(O)S	ON=C(CCCl)C(O)S + O	-0.426
phenyl	O=C(Cc1ccccc1)C(O)S	ON=C(Cc1ccccc1)C(O)S + O	-0.406
silyl	O=C(C[SiH3])C(O)S	ON=C(C[SiH3])C(O)S + O	-0.404
methyl	CCC(=O)C(O)S	CCC(=NO)C(O)S + O	-0.366